Bond lengths and angles, computed (isolated molecules, atoms numbered as in the SMILES, hydrogens last)

C(=N\c1ccc2c(c1)CCNC2)/c1ccnc2cscc12

bond: length (Å)
C1=N2: 1.278
N2-C3: 1.410
C3:C4: 1.398
C4:C5: 1.386
C5:C6: 1.395
C6:C7: 1.397
C7:C8: 1.393
C7-C9: 1.508
C9-C10: 1.518
C10-N11: 1.457
N11-C12: 1.455
C1-C13: 1.460
C13:C14: 1.370
C14:C15: 1.427
C15:N16: 1.306
N16:C17: 1.371
C17:C18: 1.383
C18:S19: 1.692
S19:C20: 1.697
C20:C21: 1.382
C8:C3: 1.391
C21:C13: 1.432
C12-C6: 1.507
C21:C17: 1.441

angle: value (degrees)
N2-C1-C13: 122.7
C1-N2-C3: 118.0
N2-C3-C4: 122.8
N2-C3-C8: 117.9
C4-C3-C8: 119.3
C3-C4-C5: 119.5
C4-C5-C6: 121.3
C5-C6-C7: 119.3
C5-C6-C12: 119.8
C7-C6-C12: 120.9
C6-C7-C8: 119.3
C6-C7-C9: 120.6
C8-C7-C9: 120.1
C7-C8-C3: 121.3

C(=N/c1ccc2c(c1)CCS2)/c1ccccc1

bond: length (Å)
C1=N2: 1.276
N2-C3: 1.411
C3:C4: 1.394
C4:C5: 1.391
C5:C6: 1.389
C6:C7: 1.398
C7:C8: 1.385
C7-C9: 1.505
C9-C10: 1.528
C10-S11: 1.822
C1-C12: 1.481
C12:C13: 1.399
C13:C14: 1.388
C14:C15: 1.393
C15:C16: 1.390
C16:C17: 1.390
C8:C3: 1.398
C17:C12: 1.397
S11-C6: 1.761

angle: value (degrees)
N2-C1-C12: 130.3
C1-N2-C3: 121.1
N2-C3-C4: 119.0
N2-C3-C8: 121.0
C4-C3-C8: 119.9
C3-C4-C5: 120.6
C4-C5-C6: 119.1
C5-C6-C7: 120.7
C5-C6-S11: 126.4
C7-C6-S11: 112.8
C6-C7-C8: 120.0
C6-C7-C9: 113.0
C8-C7-C9: 127.0
C7-C8-C3: 119.7

C(=N\c1ccc2ccccc2c1)/[C@@H]1CCCc2[nH]cnc2C1

bond: length (Å)
C1=N2: 1.272
N2-C3: 1.410
C3:C4: 1.417
C4:C5: 1.368
C5:C6: 1.419
C6:C7: 1.415
C7:C8: 1.372
C8:C9: 1.413
C9:C10: 1.371
C10:C11: 1.417
C11:C12: 1.417
C1-C13: 1.502
C13-C14: 1.533
C14-C15: 1.530
C15-C16: 1.529
C16-C17: 1.490
C17:N18: 1.376
N18:C19: 1.360
C19:N20: 1.311
N20:C21: 1.382
C21-C22: 1.497
C12:C3: 1.376
C22-C13: 1.541
C11:C6: 1.419
C21:C17: 1.371

angle: value (degrees)
N2-C1-C13: 123.9
C1-N2-C3: 117.3
N2-C3-C4: 118.2
N2-C3-C12: 121.7
C4-C3-C12: 120.0
C3-C4-C5: 120.3
C4-C5-C6: 120.9
C5-C6-C7: 122.1
C5-C6-C11: 118.8
C7-C6-C11: 119.2
C6-C7-C8: 120.7
C7-C8-C9: 120.1
C8-C9-C10: 120.3
C9-C10-C11: 120.7